# Computed geometry and vibrations (isolated molecules, Å, at the energy minimum)

## CSC/C=C/C(=O)CC(C)C, C9H16OS

Harmonic vibrations (cm^-1): 29, 34, 64, 76, 102, 134, 155, 179, 210, 229, 258, 262, 311, 333, 347, 404, 429, 516, 562, 626, 706, 754, 822, 840, 867, 883, 921, 934, 979, 980, 991, 1000, 1011, 1088, 1125, 1140, 1180, 1207, 1225, 1252, 1260, 1309, 1328, 1336, 1358, 1372, 1406, 1409, 1422, 1458, 1465, 1475, 1492, 1495, 1501, 1512, 1520, 1686, 1732, 3018, 3024, 3027, 3043, 3052, 3055, 3066, 3095, 3102, 3110, 3113, 3130, 3132, 3149, 3162, 3172
Zero-point energy: 6.332 eV
Entropy at 298.15 K (vibrations below 60 cm^-1 counted as 60): 496.0 J/(mol K)
Rotational constants (GHz): 1.902, 0.340, 0.324

27
CSC/C=C/C(=O)CC(C)C
C -1.3802 3.1544 -2.5652
S -1.6541 3.8737 -0.9387
C -0.0905 3.4023 -0.1494
C -0.0064 1.9292 0.0477
C 0.8501 1.1403 -0.6118
C 0.9247 -0.3319 -0.4735
O 1.7406 -0.9496 -1.1325
C -0.0424 -1.0339 0.4579
C 0.2729 -2.5059 0.6893
C 1.5421 -2.6709 1.5162
C -0.9049 -3.1882 1.3734
H -0.5225 3.6176 -3.0490
H -1.2328 2.0788 -2.4987
H -2.2725 3.3581 -3.1518
H -0.0894 3.9252 0.8065
H 0.7418 3.7729 -0.7471
H -0.7249 1.5023 0.7376
H 1.5611 1.5607 -1.3142
H -1.0398 -0.9217 0.0198
H -0.0732 -0.5045 1.4144
H 0.4358 -2.9693 -0.2854
H 1.4152 -2.2144 2.5007
H 2.3967 -2.2091 1.0263
H 1.7672 -3.7266 1.6668
H -1.1092 -2.7268 2.3419
H -1.8115 -3.1197 0.7716
H -0.6937 -4.2431 1.5473

## CSC/C=C\C(=O)CC(C)C, C9H16OS

Harmonic vibrations (cm^-1): 13, 39, 72, 90, 107, 128, 176, 200, 221, 229, 260, 280, 304, 354, 381, 397, 428, 483, 581, 684, 735, 742, 799, 848, 869, 902, 910, 934, 975, 983, 985, 999, 1016, 1057, 1082, 1122, 1178, 1202, 1208, 1255, 1257, 1286, 1318, 1358, 1369, 1403, 1405, 1421, 1446, 1452, 1467, 1471, 1491, 1495, 1501, 1512, 1520, 1664, 1742, 3008, 3025, 3027, 3043, 3045, 3059, 3076, 3096, 3103, 3110, 3125, 3134, 3147, 3152, 3167, 3176
Zero-point energy: 6.342 eV
Entropy at 298.15 K (vibrations below 60 cm^-1 counted as 60): 488.3 J/(mol K)
Rotational constants (GHz): 2.123, 0.407, 0.368

27
CSC/C=C\C(=O)CC(C)C
C 0.0515 3.1787 1.0045
S -1.5862 3.5658 1.6441
C -2.3012 1.8954 1.6780
C -2.5137 1.4149 0.2847
C -1.7923 0.5040 -0.3887
C -0.6364 -0.2701 0.1290
O -0.1595 -0.1059 1.2372
C -0.0897 -1.3130 -0.8238
C 1.2301 -1.9356 -0.3936
C 1.5280 -3.1715 -1.2327
C 2.3668 -0.9258 -0.5015
H -0.0119 2.7521 0.0051
H 0.5944 4.1195 0.9568
H 0.5657 2.4883 1.6676
H -3.2583 2.0183 2.1835
H -1.6592 1.2387 2.2535
H -3.3212 1.9038 -0.2490
H -2.0716 0.2929 -1.4140
H 0.0036 -0.8637 -1.8182
H -0.8679 -2.0790 -0.9211
H 1.1320 -2.2306 0.6529
H 0.7460 -3.9237 -1.1263
H 1.6019 -2.9105 -2.2905
H 2.4744 -3.6230 -0.9360
H 3.3057 -1.3631 -0.1630
H 2.4994 -0.6152 -1.5405
H 2.1695 -0.0418 0.1018

## CSCC(=O)C(=O)C[N+](=O)[O-], C5H7NO4S

Harmonic vibrations (cm^-1): 49, 51, 64, 85, 105, 127, 145, 167, 245, 276, 350, 398, 433, 497, 575, 591, 662, 718, 730, 752, 801, 896, 953, 973, 988, 1010, 1078, 1175, 1226, 1242, 1321, 1346, 1366, 1409, 1447, 1452, 1475, 1485, 1620, 1754, 1782, 3049, 3083, 3109, 3144, 3152, 3158, 3179
Zero-point energy: 3.453 eV
Entropy at 298.15 K (vibrations below 60 cm^-1 counted as 60): 463.6 J/(mol K)
Rotational constants (GHz): 1.443, 0.729, 0.612

18
CSCC(=O)C(=O)C[N+](=O)[O-]
C 0.1354 -1.7241 1.9484
S 0.9732 -2.0971 0.3986
C -0.3813 -1.7790 -0.7597
C -0.6621 -0.3142 -0.6913
O -1.5892 0.1855 -0.0931
C 0.3069 0.6187 -1.4235
O 0.9978 0.2321 -2.3309
C 0.2135 2.0900 -1.0615
N 0.2934 2.2909 0.4122
O 0.9545 1.4710 1.0345
O -0.2625 3.2643 0.8807
H -0.1473 -0.6756 2.0041
H -0.7380 -2.3599 2.0727
H 0.8521 -1.9394 2.7371
H -1.2699 -2.3472 -0.4965
H -0.0090 -2.0592 -1.7422
H 1.0569 2.6178 -1.4971
H -0.7244 2.5252 -1.3926

## NC(=O)c1nnn(C(F)(F)F)n1, C3H2F3N5O

Harmonic vibrations (cm^-1): 9, 57, 92, 124, 214, 245, 281, 312, 417, 417, 469, 518, 575, 594, 609, 692, 694, 712, 796, 812, 1006, 1069, 1105, 1159, 1223, 1260, 1279, 1309, 1333, 1400, 1421, 1554, 1629, 1795, 3600, 3743
Zero-point energy: 2.140 eV
Entropy at 298.15 K (vibrations below 60 cm^-1 counted as 60): 421.5 J/(mol K)
Rotational constants (GHz): 2.451, 0.529, 0.470

14
NC(=O)c1nnn(C(F)(F)F)n1
N 0.6805 2.2698 -1.8656
C 1.1527 1.0730 -1.4530
O 2.1773 0.5535 -1.8320
C 0.2629 0.4206 -0.4438
N -0.8943 0.9728 0.0081
N -1.4005 0.1376 0.8631
N -0.5439 -0.8827 0.8955
C -0.7064 -2.0386 1.7529
F -1.8738 -1.9659 2.3456
F 0.2522 -2.0606 2.6573
F -0.6359 -3.1351 1.0287
N 0.5088 -0.7549 0.1057
H -0.1863 2.6310 -1.5120
H 1.2067 2.7794 -2.5505

## C=C[C@@H](Br)OC(=O)Cc1ccc(C#N)cc1, C12H10BrNO2

Harmonic vibrations (cm^-1): 9, 18, 32, 46, 69, 99, 103, 144, 171, 216, 255, 306, 318, 338, 388, 407, 428, 482, 531, 547, 557, 590, 618, 656, 692, 722, 755, 778, 838, 855, 876, 916, 950, 960, 976, 988, 991, 1014, 1041, 1042, 1127, 1147, 1168, 1201, 1219, 1231, 1236, 1266, 1318, 1322, 1331, 1350, 1385, 1445, 1453, 1475, 1549, 1614, 1661, 1688, 1820, 2282, 3069, 3137, 3138, 3160, 3183, 3189, 3192, 3211, 3212, 3256
Zero-point energy: 5.254 eV
Entropy at 298.15 K (vibrations below 60 cm^-1 counted as 60): 534.1 J/(mol K)
Rotational constants (GHz): 0.882, 0.185, 0.167

26
C=C[C@@H](Br)OC(=O)Cc1ccc(C#N)cc1
C 1.3773 -2.2368 1.0303
C 2.1447 -2.4606 -0.0339
C 1.9325 -1.8244 -1.3590
Br 1.7212 -3.2257 -2.7238
O 0.7820 -1.0268 -1.3391
C 0.7742 0.0507 -2.1673
O 1.6856 0.3543 -2.8822
C -0.5392 0.7859 -2.0459
C -0.9115 1.0490 -0.6106
C -1.8301 0.2364 0.0506
C -2.1359 0.4541 1.3860
C -1.5142 1.4962 2.0751
C -1.8225 1.7242 3.4573
N -2.0701 1.9075 4.5735
C -0.5944 2.3185 1.4219
C -0.3007 2.0916 0.0859
H 1.5958 -2.7191 1.9710
H 0.5258 -1.5734 0.9838
H 2.9943 -3.1280 0.0152
H 2.7853 -1.2527 -1.7109
H -1.3003 0.1691 -2.5252
H -0.4403 1.7098 -2.6095
H -2.3038 -0.5771 -0.4813
H -2.8495 -0.1753 1.8971
H -0.1194 3.1244 1.9614
H 0.4132 2.7281 -0.4203

## N#CN(C(=O)O)C(F)(F)F, C3HF3N2O2

Harmonic vibrations (cm^-1): 36, 86, 126, 156, 186, 369, 392, 411, 474, 491, 535, 549, 608, 613, 686, 772, 793, 1054, 1190, 1204, 1267, 1298, 1336, 1428, 1866, 2318, 3797
Zero-point energy: 1.490 eV
Entropy at 298.15 K (vibrations below 60 cm^-1 counted as 60): 392.8 J/(mol K)
Rotational constants (GHz): 1.763, 1.416, 0.908

11
N#CN(C(=O)O)C(F)(F)F
N 1.5148 -2.1804 0.7296
C 0.9185 -1.2321 0.4399
N 0.2260 -0.1244 0.1018
C -1.0446 -0.1977 -0.4967
O -1.6772 0.7657 -0.8038
O -1.3935 -1.4732 -0.6505
C 0.7904 1.1770 0.3696
F 1.9734 1.0085 0.9298
F 0.0199 1.8653 1.1909
F 0.9372 1.8660 -0.7463
H -2.2648 -1.4747 -1.0642